## Isomers of C13H18N2O3S2 (calculated, isolated molecules, 298.15 K, ±0.013 eV)

isomer                                        enthalpy above the lowest of these (eV)
C=C(NC(=O)[C@@H]1CC[C@H](CCO)C1)c1nsc(O)c1S   0.002
C=C(NC(=O)[C@@H]1CC[C@@H](CCO)C1)c1nsc(O)c1S  0.000